# Reaction enthalpies from bond strengths, calculated (isolated molecules, 298.15 K, bond dissociation enthalpies in kJ/mol, from a machine-learned potential, ±3 kJ/mol)

CN(C)c1cccc(-c2ccc(C#N)cc2)c1 + chloromethane, CCl → acetonitrile, CC#N + CN(C)c1cccc(-c2ccc(Cl)cc2)c1: ΔH -6 kJ/mol
  broken: C-C in CN(C)c1cccc(-c2ccc(C#N)cc2)c1 563, C-Cl in chloromethane, CCl 350
  formed: C-C in acetonitrile, CC#N 512, C-Cl in CN(C)c1cccc(-c2ccc(Cl)cc2)c1 407

CP(C)CNC(=O)CC(N)=O + methane, C → CCC(=O)NCP(C)C + formamide, NC=O: ΔH 47 kJ/mol
  broken: C-C in CP(C)CNC(=O)CC(N)=O 364, C-H in methane, C 438
  formed: C-C in CCC(=O)NCP(C)C 362, C-H in formamide, NC=O 393